# Conformers of CCO[C@@]1(NC)NCC[C@@H](/C=N/O)[C@@H]1N(C)CN, calculated (gas phase, atoms numbered as in the SMILES, hydrogens last, from a machine-learned potential, ±0.4 kJ/mol)

conformer: shape | ΔE (kJ/mol)
- 1: C1-C2-O3-C4 -159°; C2-O3-C4-N5 52°; O3-C4-N5-C6 52°; C9-C10-C11-N12 -112°; C11-N12-O13-H35 -180°; O3 on C4 equatorial; N5 on C4 axial; C11 on C10 equatorial; N15 on C14 equatorial | 0.0
- 2: C1-C2-O3-C4 -173°; C2-O3-C4-N5 -58°; O3-C4-N5-C6 -54°; C9-C10-C11-N12 -119°; C11-N12-O13-H35 -180°; O3 on C4 axial; N5 on C4 equatorial; C11 on C10 axial; N15 on C14 axial | 1.6
- 3: C1-C2-O3-C4 172°; C2-O3-C4-N5 37°; O3-C4-N5-C6 62°; C9-C10-C11-N12 -114°; C11-N12-O13-H35 -179°; O3 on C4 equatorial; N5 on C4 axial; C11 on C10 equatorial; N15 on C14 equatorial | 3.9
- 4: C1-C2-O3-C4 103°; C2-O3-C4-N5 -165°; O3-C4-N5-C6 62°; C9-C10-C11-N12 4°; C11-N12-O13-H35 179°; O3 on C4 equatorial; N5 on C4 axial; C11 on C10 equatorial; N15 on C14 equatorial; hydrogen bond N5-H···N18 1.99 Å | 7.7
- 5: C1-C2-O3-C4 -179°; C2-O3-C4-N5 59°; O3-C4-N5-C6 51°; C9-C10-C11-N12 -120°; C11-N12-O13-H35 -180° | 17.5